# Calculated vibrations of FC(F)(F)c1coc(Cl)n1, C4HClF3NO (gas phase, harmonic)

Harmonic vibrations (cm^-1): 47, 111, 134, 240, 302, 343, 416, 439, 547, 554, 607, 676, 731, 758, 812, 959, 976, 1130, 1142, 1206, 1210, 1223, 1324, 1398, 1564, 1658, 3314
Zero-point energy: 1.477 eV
Entropy at 298.15 K (vibrations below 60 cm^-1 counted as 60): 382.0 J/(mol K)
Rotational constants (GHz): 2.999, 0.601, 0.548